Calculated forces (±0.009 eV/Å), one bond to hydrogen stretched or pressed. Atoms in the order of the SMILES, hydrogens last

molecule                             bond     relaxed length (Å)  length (Å)  force on H, away from its neighbour (eV/Å)  energy above the relaxed shape (eV)
O=[N+]([O-])c1ccc(-c2ccc(CO)cc2)cc1  C14–H25  1.083               1.299       -4.133                                      0.547
CSC[C@H](C=O)C1CC1                   C1–H10   1.088               1.002       3.693                                       0.147